## Computed vibrations (isolated molecules, harmonic)

### F[C@@H](Cc1cn[nH]n1)OC(F)(F)F, C5H5F4N3O

Vibrational wavenumbers, cm⁻¹: 15, 26, 42, 88, 120, 184, 251, 326, 341, 403, 443, 462, 539, 545, 615, 666, 689, 710, 723, 792, 849, 875, 962, 992, 1031, 1057, 1090, 1153, 1160, 1208, 1212, 1223, 1263, 1290, 1312, 1322, 1364, 1410, 1426, 1445, 1477, 1502, 1574, 3080, 3106, 3143, 3280, 3680
Zero-point energy: 75.0 kcal/mol
Entropy at 298.15 K (vibrations below 60 cm^-1 counted as 60): 445.8 J/(mol K)
Rotational constants (GHz): 1.352, 0.511, 0.424

### CC(C)(C)[C@@H]1N[C@@H]1Cl, C6H12ClN

Vibrational wavenumbers, cm⁻¹: 50, 144, 213, 222, 247, 279, 287, 332, 371, 383, 392, 521, 580, 657, 755, 855, 907, 928, 951, 957, 965, 999, 1043, 1054, 1110, 1183, 1213, 1247, 1262, 1265, 1328, 1363, 1399, 1404, 1425, 1458, 1485, 1492, 1495, 1509, 1514, 1531, 3024, 3027, 3045, 3096, 3098, 3102, 3109, 3117, 3121, 3154, 3180, 3532
Zero-point energy: 109.2 kcal/mol
Entropy at 298.15 K (vibrations below 60 cm^-1 counted as 60): 388.9 J/(mol K)
Rotational constants (GHz): 2.722, 1.194, 1.056